Bonds broken and formed, computed (gas phase, 298.15 K, bond dissociation enthalpies in kcal/mol, machine-learned potential, ±0.5 kcal/mol)

COS(=O)(=O)OCCN + chloromethane (CCl) -> methylamine (CN) + COS(=O)(=O)OCCCl: ΔH 1.8 kcal/mol
  broken: N-C in COS(=O)(=O)OCCN 87.6, C-Cl in chloromethane (CCl) 83.6
  formed: N-C in methylamine (CN) 84.2, C-Cl in COS(=O)(=O)OCCCl 85.2

COS(=O)(=O)OCCl + hydrogen ([H][H]) -> chloromethane (CCl) + COS(=O)(=O)O: ΔH -18.5 kcal/mol
  broken: C-O in COS(=O)(=O)OCCl 85.4, H-H in hydrogen ([H][H]) 104.1
  formed: C-H in chloromethane (CCl) 99.1, O-H in COS(=O)(=O)O 108.9